## Reaction enthalpies from bond strengths, calculated (isolated molecules, 298.15 K, bond dissociation enthalpies in kJ/mol, from a machine-learned potential, ±2 kJ/mol)

NCc1ccc(C=O)nc1 + water (O) → NCc1ccc(O)nc1 + formaldehyde (C=O)
Broken: C-C in NCc1ccc(C=O)nc1 395, O-H in water (O) 496
Formed: C-O in NCc1ccc(O)nc1 478, C-H in formaldehyde (C=O) 368
ΔH = 891 - 846 = 45 kJ/mol